# Computed bond lengths and angles (gas phase, atoms numbered as in the SMILES, hydrogens last)

## CSc1nnco1

bond: length (Å)
- C1-S2: 1.802
- S2-C3: 1.728
- C3:N4: 1.292
- N4:N5: 1.407
- N5:C6: 1.282
- C6:O7: 1.359
- O7:C3: 1.357
- C1-H8: 1.085
- C1-H9: 1.087
- C1-H10: 1.085
- C6-H11: 1.074

angle: value (degrees)
- C1-S2-C3: 97.5
- S2-C3-N4: 129.3
- S2-C3-O7: 117.2
- N4-C3-O7: 113.5
- C3-N4-N5: 105.5
- N4-N5-C6: 105.9
- N5-C6-O7: 113.7
- C6-O7-C3: 101.4

## CSc1nncs1

bond: length (Å)
- C1-S2: 1.800
- S2-C3: 1.738
- C3:N4: 1.303
- N4:N5: 1.374
- N5:C6: 1.295
- C6:S7: 1.723
- S7:C3: 1.730
- C1-H8: 1.085
- C1-H9: 1.085
- C1-H10: 1.087
- C6-H11: 1.078

angle: value (degrees)
- C1-S2-C3: 98.9
- S2-C3-N4: 124.9
- S2-C3-S7: 120.8
- N4-C3-S7: 114.3
- C3-N4-N5: 112.3
- N4-N5-C6: 112.4
- N5-C6-S7: 114.8
- C6-S7-C3: 86.2

## CSc1nnn(C#C[C@H]2COC[C@@H](Br)c3[nH]ncc3[C@@H]2B(O)O)n1

bond: length (Å)
- C1-S2: 1.802
- S2-C3: 1.735
- C3:N4: 1.363
- N4:N5: 1.301
- N5:N6: 1.335
- N6-C7: 1.354
- C7#C8: 1.203
- C8-C9: 1.463
- C9-C10: 1.530
- C10-O11: 1.426
- O11-C12: 1.418
- C12-C13: 1.529
- C13-Br14: 1.952
- C13-C15: 1.494
- C15:N16: 1.353
- N16:N17: 1.340
- N17:C18: 1.327
- C18:C19: 1.412
- C19-C20: 1.502
- C20-B21: 1.594
- B21-O22: 1.361
- B21-O23: 1.360
- N6:N24: 1.340
- N24:C3: 1.324
- C20-C9: 1.560
- C19:C15: 1.388
- C1-H25: 1.085
- C1-H26: 1.087
- C1-H27: 1.085
- C9-H28: 1.093
- C10-H29: 1.091
- C10-H30: 1.090
- C12-H31: 1.092
- C12-H32: 1.088
- C13-H33: 1.087
- N16-H34: 1.005
- C18-H35: 1.078
- C20-H36: 1.093
- O22-H37: 0.960
- O23-H38: 0.968

angle: value (degrees)
- C1-S2-C3: 98.9
- S2-C3-N4: 124.9
- S2-C3-N24: 122.4
- N4-C3-N24: 112.7
- C3-N4-N5: 106.4
- N4-N5-N6: 105.9
- N5-N6-C7: 122.4
- N5-N6-N24: 114.0
- C7-N6-N24: 123.5
- N6-C7-C8: 178.1
- C7-C8-C9: 175.9
- C8-C9-C10: 107.2
- C8-C9-C20: 109.8
- C10-C9-C20: 113.8

## CSc1nnn(C#N)c1O[C@H]1CCN(C)CO1

bond: length (Å)
- C1-S2: 1.807
- S2-C3: 1.741
- C3:N4: 1.381
- N4:N5: 1.278
- N5:N6: 1.388
- N6-C7: 1.345
- C7#N8: 1.157
- N6:C9: 1.365
- C9-O10: 1.329
- O10-C11: 1.419
- C11-C12: 1.508
- C12-C13: 1.534
- C13-N14: 1.460
- N14-C15: 1.458
- N14-C16: 1.427
- C16-O17: 1.441
- C9:C3: 1.376
- O17-C11: 1.399
- C1-H18: 1.086
- C1-H19: 1.087
- C1-H20: 1.088
- C11-H21: 1.096
- C12-H22: 1.090
- C12-H23: 1.090
- C13-H24: 1.093
- C13-H25: 1.088
- C15-H26: 1.094
- C15-H27: 1.088
- C15-H28: 1.088
- C16-H29: 1.086
- C16-H30: 1.094

angle: value (degrees)
- C1-S2-C3: 99.3
- S2-C3-N4: 121.5
- S2-C3-C9: 131.3
- N4-C3-C9: 107.3
- C3-N4-N5: 111.5
- N4-N5-N6: 106.2
- N5-N6-C7: 122.1
- N5-N6-C9: 110.4
- C7-N6-C9: 127.6
- N6-C7-N8: 179.7
- N6-C9-O10: 116.9
- N6-C9-C3: 104.7
- O10-C9-C3: 138.4
- C9-O10-C11: 117.0

## CSc1nnn(CNc2cc[nH]n2)n1

bond: length (Å)
- C1-S2: 1.801
- S2-C3: 1.737
- C3:N4: 1.354
- N4:N5: 1.315
- N5:N6: 1.314
- N6-C7: 1.468
- C7-N8: 1.420
- N8-C9: 1.396
- C9:C10: 1.412
- C10:C11: 1.377
- C11:N12: 1.346
- N12:N13: 1.350
- N6:N14: 1.326
- N14:C3: 1.331
- N13:C9: 1.326
- C1-H15: 1.087
- C1-H16: 1.085
- C1-H17: 1.085
- C7-H18: 1.087
- C7-H19: 1.086
- N8-H20: 1.008
- C10-H21: 1.074
- C11-H22: 1.075
- N12-H23: 1.001

angle: value (degrees)
- C1-S2-C3: 98.8
- S2-C3-N4: 125.2
- S2-C3-N14: 122.2
- N4-C3-N14: 112.6
- C3-N4-N5: 105.6
- N4-N5-N6: 106.4
- N5-N6-C7: 123.0
- N5-N6-N14: 114.4
- C7-N6-N14: 122.6
- N6-C7-N8: 114.3
- C7-N8-C9: 118.1
- N8-C9-C10: 128.4
- N8-C9-N13: 119.3
- C10-C9-N13: 112.3